**Enthalpies of isomers of C8H13NO3, calculated (isolated molecules, 298.15 K, machine-learned potential, ±0.01 eV)**

| isomer | relative enthalpy (eV) |
| --- | --- |
| COC(=O)[C@@H]1C[C@H]2NCC[C@@H]2O1 | 0.643 |
| COC(=O)[C@@H]1C[C@@H]2NCC[C@H]2O1 | 0.619 |
| COC(=O)[C@@H]1C[C@H]2NCC[C@H]2O1 | 0.017 |
| COC(=O)[C@@H]1C[C@@H]2NCC[C@@H]2O1 | 0.000 |